Computed enthalpies of homolysis (gas phase, 298.15 K, some bonds left out, ±0.5 kcal/mol):

CC(=O)OC(C)(O)C#N:

{"bond": "C-C", "radicals_formed": "methyl radical, [CH3] + CC(O)(C#N)O[C]=O", "enthalpy_of_homolysis_kcal_per_mol": 96.7}
{"bond": "C-O", "radicals_formed": "acetyl radical, C[C]=O + CC([O])(O)C#N", "enthalpy_of_homolysis_kcal_per_mol": 102.6}
{"bond": "C-O", "radicals_formed": "CC([O])=O + C[C](O)C#N", "enthalpy_of_homolysis_kcal_per_mol": 80.0}
{"bond": "C-C", "radicals_formed": "CC(=O)O[C](O)C#N + methyl radical, [CH3]", "enthalpy_of_homolysis_kcal_per_mol": 85.9}
{"bond": "C-O", "radicals_formed": "C[C](C#N)OC(C)=O + hydroxyl radical, [OH]", "enthalpy_of_homolysis_kcal_per_mol": 94.1}
{"bond": "C-C", "radicals_formed": "C[C](O)OC(C)=O + [C]#N", "enthalpy_of_homolysis_kcal_per_mol": 110.8}
{"bond": "C-H", "radicals_formed": "[CH2]C(=O)OC(C)(O)C#N + hydrogen atom, [H]", "enthalpy_of_homolysis_kcal_per_mol": 98.6}
{"bond": "C-H", "radicals_formed": "[CH2]C(O)(C#N)OC(C)=O + hydrogen atom, [H]", "enthalpy_of_homolysis_kcal_per_mol": 105.5}
{"bond": "O-H", "radicals_formed": "CC(=O)OC(C)([O])C#N + hydrogen atom, [H]", "enthalpy_of_homolysis_kcal_per_mol": 112.5}

C=CC=C(C=O)C(=C)C:

{"bond": "C-C", "radicals_formed": "vinyl radical, [CH]=C + [CH]=C(C=O)C(=C)C", "enthalpy_of_homolysis_kcal_per_mol": 117.3}
{"bond": "C-C", "radicals_formed": "C=CC=[C]C(=C)C + formyl radical, [CH]=O", "enthalpy_of_homolysis_kcal_per_mol": 88.0}
{"bond": "C-C", "radicals_formed": "C=CC=[C]C=O + C=[C]C", "enthalpy_of_homolysis_kcal_per_mol": 112.8}
{"bond": "C-C", "radicals_formed": "C=[C]C(C=O)=CC=C + methyl radical, [CH3]", "enthalpy_of_homolysis_kcal_per_mol": 85.0}
{"bond": "C-H", "radicals_formed": "[CH]=CC=C(C=O)C(=C)C + hydrogen atom, [H]", "enthalpy_of_homolysis_kcal_per_mol": 111.8}
{"bond": "C-H", "radicals_formed": "C=[C]C=C(C=O)C(=C)C + hydrogen atom, [H]", "enthalpy_of_homolysis_kcal_per_mol": 96.2}
{"bond": "C-H", "radicals_formed": "C=C[C]=C(C=O)C(=C)C + hydrogen atom, [H]", "enthalpy_of_homolysis_kcal_per_mol": 103.4}
{"bond": "C-H", "radicals_formed": "C=CC=C([C]=O)C(=C)C + hydrogen atom, [H]", "enthalpy_of_homolysis_kcal_per_mol": 90.2}
{"bond": "C-H", "radicals_formed": "[CH]=C(C)C(C=O)=CC=C + hydrogen atom, [H]", "enthalpy_of_homolysis_kcal_per_mol": 112.2}
{"bond": "C-H", "radicals_formed": "[CH2]C(=C)C(C=O)=CC=C + hydrogen atom, [H]", "enthalpy_of_homolysis_kcal_per_mol": 89.1}

NC(=O)c1cccc(N)n1:

{"bond": "C-N", "radicals_formed": "amino radical, [NH2] + Nc1cccc([C]=O)n1", "enthalpy_of_homolysis_kcal_per_mol": 104.2}
{"bond": "C-C", "radicals_formed": "N[C]=O + Nc1ccc[c]n1", "enthalpy_of_homolysis_kcal_per_mol": 99.8}
{"bond": "C-N", "radicals_formed": "NC(=O)c1ccc[c]n1 + amino radical, [NH2]", "enthalpy_of_homolysis_kcal_per_mol": 105.5}
{"bond": "N-H", "radicals_formed": "[NH]C(=O)c1cccc(N)n1 + hydrogen atom, [H]", "enthalpy_of_homolysis_kcal_per_mol": 115.7}
{"bond": "C-H", "radicals_formed": "NC(=O)c1[c]ccc(N)n1 + hydrogen atom, [H]", "enthalpy_of_homolysis_kcal_per_mol": 116.7}
{"bond": "C-H", "radicals_formed": "NC(=O)c1c[c]cc(N)n1 + hydrogen atom, [H]", "enthalpy_of_homolysis_kcal_per_mol": 112.3}
{"bond": "C-H", "radicals_formed": "NC(=O)c1cc[c]c(N)n1 + hydrogen atom, [H]", "enthalpy_of_homolysis_kcal_per_mol": 113.5}
{"bond": "N-H", "radicals_formed": "[NH]c1cccc(C(N)=O)n1 + hydrogen atom, [H]", "enthalpy_of_homolysis_kcal_per_mol": 95.4}

Cc1ccc(C=COCCF)cc1:

{"bond": "C-C", "radicals_formed": "methyl radical, [CH3] + FCCOC=Cc1cc[c]cc1", "enthalpy_of_homolysis_kcal_per_mol": 103.5}
{"bond": "C-C", "radicals_formed": "Cc1cc[c]cc1 + [CH]=COCCF", "enthalpy_of_homolysis_kcal_per_mol": 117.6}
{"bond": "C-O", "radicals_formed": "[CH]=Cc1ccc(C)cc1 + [O]CCF", "enthalpy_of_homolysis_kcal_per_mol": 100.3}
{"bond": "C-O", "radicals_formed": "Cc1ccc(C=C[O])cc1 + [CH2]CF", "enthalpy_of_homolysis_kcal_per_mol": 55.8}
{"bond": "C-C", "radicals_formed": "[CH2]OC=Cc1ccc(C)cc1 + [CH2]F", "enthalpy_of_homolysis_kcal_per_mol": 89.0}
{"bond": "C-F", "radicals_formed": "[CH2]COC=Cc1ccc(C)cc1 + fluorine atom, [F]", "enthalpy_of_homolysis_kcal_per_mol": 112.2}
{"bond": "C-H", "radicals_formed": "[CH2]c1ccc(C=COCCF)cc1 + hydrogen atom, [H]", "enthalpy_of_homolysis_kcal_per_mol": 88.3}
{"bond": "C-H", "radicals_formed": "Cc1[c]cc(C=COCCF)cc1 + hydrogen atom, [H]", "enthalpy_of_homolysis_kcal_per_mol": 112.5}
{"bond": "C-H", "radicals_formed": "Cc1c[c]c(C=COCCF)cc1 + hydrogen atom, [H]", "enthalpy_of_homolysis_kcal_per_mol": 112.6}
{"bond": "C-H", "radicals_formed": "Cc1ccc([C]=COCCF)cc1 + hydrogen atom, [H]", "enthalpy_of_homolysis_kcal_per_mol": 104.8}
{"bond": "C-H", "radicals_formed": "Cc1ccc(C=[C]OCCF)cc1 + hydrogen atom, [H]", "enthalpy_of_homolysis_kcal_per_mol": 108.7}
{"bond": "C-H", "radicals_formed": "Cc1ccc(C=CO[CH]CF)cc1 + hydrogen atom, [H]", "enthalpy_of_homolysis_kcal_per_mol": 95.2}
{"bond": "C-H", "radicals_formed": "Cc1ccc(C=COC[CH]F)cc1 + hydrogen atom, [H]", "enthalpy_of_homolysis_kcal_per_mol": 100.2}

C1CC2OCCC2CO1:

{"bond": "C-H", "radicals_formed": "[CH]1CC2OCCC2CO1 + hydrogen atom, [H]", "enthalpy_of_homolysis_kcal_per_mol": 96.7}
{"bond": "C-H", "radicals_formed": "[CH]1COCC2CCOC12 + hydrogen atom, [H]", "enthalpy_of_homolysis_kcal_per_mol": 101.0}
{"bond": "C-H", "radicals_formed": "C1C[C]2OCCC2CO1 + hydrogen atom, [H]", "enthalpy_of_homolysis_kcal_per_mol": 93.9}
{"bond": "C-H", "radicals_formed": "[CH]1CC2COCCC2O1 + hydrogen atom, [H]", "enthalpy_of_homolysis_kcal_per_mol": 93.4}
{"bond": "C-H", "radicals_formed": "[CH]1COC2CCOCC12 + hydrogen atom, [H]", "enthalpy_of_homolysis_kcal_per_mol": 98.5}
{"bond": "C-H", "radicals_formed": "C1CC2OCC[C]2CO1 + hydrogen atom, [H]", "enthalpy_of_homolysis_kcal_per_mol": 98.8}
{"bond": "C-H", "radicals_formed": "[CH]1OCCC2OCCC12 + hydrogen atom, [H]", "enthalpy_of_homolysis_kcal_per_mol": 96.1}

C[Si](C)(C)C1CC1=O:

{"bond": "C-Si", "radicals_formed": "methyl radical, [CH3] + C[Si](C)C1CC1=O", "enthalpy_of_homolysis_kcal_per_mol": 92.4}
{"bond": "C-H", "radicals_formed": "[CH2][Si](C)(C)C1CC1=O + hydrogen atom, [H]", "enthalpy_of_homolysis_kcal_per_mol": 101.4}

COCNC(=O)C(N)[N+](=O)[O-]:

{"bond": "C-O", "radicals_formed": "methyl radical, [CH3] + NC(C(=O)NC[O])[N+](=O)[O-]", "enthalpy_of_homolysis_kcal_per_mol": 84.3}
{"bond": "C-O", "radicals_formed": "methoxy radical, C[O] + [CH2]NC(=O)C(N)[N+](=O)[O-]", "enthalpy_of_homolysis_kcal_per_mol": 81.6}
{"bond": "C-N", "radicals_formed": "[CH2]OC + [NH]C(=O)C(N)[N+](=O)[O-]", "enthalpy_of_homolysis_kcal_per_mol": 98.3}
{"bond": "C-N", "radicals_formed": "COC[NH] + NC([C]=O)[N+](=O)[O-]", "enthalpy_of_homolysis_kcal_per_mol": 101.4}
{"bond": "C-C", "radicals_formed": "COCN[C]=O + N[CH][N+](=O)[O-]", "enthalpy_of_homolysis_kcal_per_mol": 70.1}
{"bond": "C-N", "radicals_formed": "COCNC(=O)[CH][N+](=O)[O-] + amino radical, [NH2]", "enthalpy_of_homolysis_kcal_per_mol": 86.9}
{"bond": "C-H", "radicals_formed": "[CH2]OCNC(=O)C(N)[N+](=O)[O-] + hydrogen atom, [H]", "enthalpy_of_homolysis_kcal_per_mol": 97.2}
{"bond": "C-H", "radicals_formed": "CO[CH]NC(=O)C(N)[N+](=O)[O-] + hydrogen atom, [H]", "enthalpy_of_homolysis_kcal_per_mol": 93.6}
{"bond": "N-H", "radicals_formed": "COC[N]C(=O)C(N)[N+](=O)[O-] + hydrogen atom, [H]", "enthalpy_of_homolysis_kcal_per_mol": 111.1}
{"bond": "C-H", "radicals_formed": "COCNC(=O)[C](N)[N+](=O)[O-] + hydrogen atom, [H]", "enthalpy_of_homolysis_kcal_per_mol": 75.1}
{"bond": "N-H", "radicals_formed": "COCNC(=O)C([NH])[N+](=O)[O-] + hydrogen atom, [H]", "enthalpy_of_homolysis_kcal_per_mol": 103.7}
{"bond": "C-N", "radicals_formed": "COCNC(=O)[CH]N + O=[N+][O-]", "enthalpy_of_homolysis_kcal_per_mol": 50.8}

C=Cc1cncc(C(=O)O)c1:

{"bond": "C-C", "radicals_formed": "vinyl radical, [CH]=C + O=C(O)c1c[c]cnc1", "enthalpy_of_homolysis_kcal_per_mol": 116.9}
{"bond": "C-C", "radicals_formed": "C=Cc1c[c]cnc1 + O=[C]O", "enthalpy_of_homolysis_kcal_per_mol": 106.5}
{"bond": "C-O", "radicals_formed": "C=Cc1cncc([C]=O)c1 + hydroxyl radical, [OH]", "enthalpy_of_homolysis_kcal_per_mol": 110.0}
{"bond": "C-H", "radicals_formed": "[CH]=Cc1cncc(C(=O)O)c1 + hydrogen atom, [H]", "enthalpy_of_homolysis_kcal_per_mol": 111.3}
{"bond": "C-H", "radicals_formed": "C=[C]c1cncc(C(=O)O)c1 + hydrogen atom, [H]", "enthalpy_of_homolysis_kcal_per_mol": 103.9}
{"bond": "C-H", "radicals_formed": "C=Cc1[c]ncc(C(=O)O)c1 + hydrogen atom, [H]", "enthalpy_of_homolysis_kcal_per_mol": 106.9}
{"bond": "C-H", "radicals_formed": "C=Cc1cn[c]c(C(=O)O)c1 + hydrogen atom, [H]", "enthalpy_of_homolysis_kcal_per_mol": 108.6}
{"bond": "O-H", "radicals_formed": "C=Cc1cncc(C([O])=O)c1 + hydrogen atom, [H]", "enthalpy_of_homolysis_kcal_per_mol": 110.4}
{"bond": "C-H", "radicals_formed": "C=Cc1[c]c(C(=O)O)cnc1 + hydrogen atom, [H]", "enthalpy_of_homolysis_kcal_per_mol": 113.1}